# Enthalpies of isomers (computed, gas phase, 298.15 K, from a machine-learned potential, ±0.012 eV)

## C15H19F

isomer	ΔH relative to the lowest isomer listed (eV)
C=C[C@H](CF)C[C@@H](C=C)Cc1ccccc1	0.030
C=C[C@@H](CF)C[C@@H](C=C)Cc1ccccc1	0.000

## C10H15N3O2S2

isomer	ΔH relative to the lowest isomer listed (eV)
CS(=O)(=O)c1nsc(N)c1/N=C\C1CCCC1	0.160
CS(=O)(=O)c1nsc(N)c1/N=C/C1CCCC1	0.000

## C4H7BrN2O3

isomer	ΔH relative to the lowest isomer listed (eV)
CO/C(C[N+](=O)[O-])=N/CBr	4.456
CN(CBr)C(=O)C[N+](=O)[O-]	3.703
CC(=O)NC[C@@H](Br)[N+](=O)[O-]	3.287
NC(=O)[C@@H](Br)CC[N+](=O)[O-]	3.013
NC(=O)COC(=O)[C@@H](N)Br	0.207
NC(=O)CNC(=O)OCBr	0.000